Isomers (calculated, gas phase, 298.15 K)

**C8H12ClNSi (±2 kJ/mol)**

{"isomer": "N[C@H]([SiH3])Cc1ccc(Cl)cc1", "relative_enthalpy_kj_per_mol": 28}
{"isomer": "[SiH3][C@H](Cl)CCc1ccncc1", "relative_enthalpy_kj_per_mol": 24}
{"isomer": "[SiH3]CC[C@H](Cl)c1ccncc1", "relative_enthalpy_kj_per_mol": 23}
{"isomer": "Nc1ccc(C[C@H]([SiH3])Cl)cc1", "relative_enthalpy_kj_per_mol": 0}

**C12H16O2S (±1 kJ/mol)**

{"isomer": "CC(C)(C)COC(=O)/C=C\\c1cccs1", "relative_enthalpy_kj_per_mol": 17}
{"isomer": "CC(C)(C)COC(=O)/C=C/c1cccs1", "relative_enthalpy_kj_per_mol": 0}

**C8H12O4 (±0.9 kJ/mol)**

{"isomer": "CC(C)[C@H]1C[C@H](C(=O)O)C(=O)O1", "relative_enthalpy_kj_per_mol": 5}
{"isomer": "CC(C)[C@H]1C[C@@H](C(=O)O)C(=O)O1", "relative_enthalpy_kj_per_mol": 0}

**C6H5N5O2S2 (±3 kJ/mol)**

{"isomer": "O=S(=O)(Nc1cnsc1)c1ccnnn1", "relative_enthalpy_kj_per_mol": 212}
{"isomer": "O=S(=O)(Nc1cnncn1)c1nccs1", "relative_enthalpy_kj_per_mol": 110}
{"isomer": "O=S(=O)(Nc1ccncn1)c1nncs1", "relative_enthalpy_kj_per_mol": 69}
{"isomer": "O=S(=O)(Nc1ccncn1)c1ncns1", "relative_enthalpy_kj_per_mol": 0}

**C11H17NO4 (±1.1 kJ/mol)**

{"isomer": "C[C@H](CCO)[C@@]1(Oc2cocn2)CCCO1", "relative_enthalpy_kj_per_mol": 7}
{"isomer": "C[C@H](CCO)[C@]1(Oc2cocn2)CCCO1", "relative_enthalpy_kj_per_mol": 0}

**C15H27N3O (±1.2 kJ/mol)**

{"isomer": "CN[C@]1(/C(N)=N/[C@H]2CCC[C@@H]3[C@@H]2C[C@@H]3OC)C[C@@H]1C", "relative_enthalpy_kj_per_mol": 22}
{"isomer": "CN[C@]1(/C(N)=N/[C@H]2CCC[C@@H]3[C@@H]2C[C@@H]3OC)C[C@H]1C", "relative_enthalpy_kj_per_mol": 19}
{"isomer": "CN[C@]1(/C(N)=N/[C@H]2CCC[C@@H]3[C@@H]2C[C@H]3OC)C[C@@H]1C", "relative_enthalpy_kj_per_mol": 9}
{"isomer": "CN[C@]1(/C(N)=N/[C@H]2CCC[C@@H]3[C@H]2C[C@H]3OC)C[C@@H]1C", "relative_enthalpy_kj_per_mol": 0}

**C8H9F3O2 (±1 kJ/mol)**

{"isomer": "C=CC[C@H](C=O)/C=C/OC(F)(F)F", "relative_enthalpy_kj_per_mol": 4}
{"isomer": "C=CC[C@H](C=O)/C=C\\OC(F)(F)F", "relative_enthalpy_kj_per_mol": 0}

**C4H4N2O (±1.4 kJ/mol)**

{"isomer": "O=Cc1cc[nH]n1", "relative_enthalpy_kj_per_mol": 59}
{"isomer": "Oc1cncnc1", "relative_enthalpy_kj_per_mol": 23}
{"isomer": "O=Cc1c[nH]cn1", "relative_enthalpy_kj_per_mol": 10}
{"isomer": "O=Cc1ncc[nH]1", "relative_enthalpy_kj_per_mol": 4}
{"isomer": "Oc1cnccn1", "relative_enthalpy_kj_per_mol": 0}